Snake of single atoms of O and P, P6O6, computed

Start (Å):
O -0.03 -0.10 -0.03
P 0.76 1.26 -0.08
O 1.97 1.98 0.09
P 3.12 1.07 -0.14
O 4.05 -0.20 0.08
P 4.91 -1.43 -0.04
O 6.16 -2.01 0.01
P 7.17 -0.92 0.09
O 7.93 0.39 0.08
P 8.78 1.69 -0.07
O 10.12 1.99 -0.03
P 11.06 0.65 -0.07

Relaxed: P6O6
Energy released: 22.1 eV, ±2%

Relaxed positions (Å):
O 2.48 1.08 2.57
P 3.82 0.96 3.14
O 4.94 1.01 1.98
P 4.66 1.33 0.36
O 4.05 -0.10 -0.16
P 4.80 -1.55 -0.33
O 5.98 -1.53 0.82
P 6.91 -1.09 -0.59
O 7.72 -0.03 -2.96
P 7.16 1.32 -3.10
O 6.67 1.85 -1.68
P 6.82 1.10 -0.15

---

Tree of single atoms of Cl, Na and O, Na4Cl4O4

Start (Å):
O (0.04, 0.03, -0.01); Na (-0.00, 2.19, 0.04); Cl (0.07, 4.18, 0.08); O (0.06, 6.35, 0.05); Na (0.05, 8.34, 0.01); Cl (-0.09, 10.53, -0.07); O (-4.51, 4.51, -0.08); Na (-2.22, 3.75, -0.13); Cl (2.24, 3.76, 0.04); O (4.60, 4.46, 0.07); Na (-3.05, 8.22, 0.01); Cl (3.12, 8.23, -0.08)

Relaxed: Na4Cl4O4
Energy released: 15.7 eV, ±2%

Heated to 2200 K, 1.5 ps at each temperature: Na4Cl3O3 and ClO